Conformers (computed, gas phase, atoms numbered as in the SMILES, hydrogens last, ±0.004 eV)

CC[C@@H]1C[C@H](C)C[C@@H](OCc2cncc3nnoc23)C1:

conformer	shape	ΔE (eV)
1	C1-C2-C3-C4 -171°; C7-C8-O9-C10 -162°; C8-O9-C10-C11 -91°; O9-C10-C11-C12 128°; C2 on C3 equatorial; C6 on C5 equatorial; O9 on C8 axial	0.000
2	C1-C2-C3-C4 -68°; C7-C8-O9-C10 -176°; C8-O9-C10-C11 -98°; O9-C10-C11-C12 -58°; C2 on C3 equatorial; C6 on C5 equatorial; O9 on C8 axial	0.009
3	C1-C2-C3-C4 -64°; C7-C8-O9-C10 -166°; C8-O9-C10-C11 178°; O9-C10-C11-C12 1°; C2 on C3 equatorial; C6 on C5 equatorial; O9 on C8 axial	0.011
4	C1-C2-C3-C4 -174°; C7-C8-O9-C10 -164°; C8-O9-C10-C11 67°; O9-C10-C11-C12 -124°; C2 on C3 equatorial; C6 on C5 equatorial; O9 on C8 axial	0.035
5	C1-C2-C3-C4 -176°; C7-C8-O9-C10 -86°; C8-O9-C10-C11 -74°; O9-C10-C11-C12 118°; C2 on C3 equatorial; C6 on C5 equatorial; O9 on C8 axial	0.039

CC[C@@H]1C[C@@H](/C=C/N)OC[C@@H]1C(C)C:

conformer	shape	ΔE (eV)
1	C1-C2-C3-C4 -58°; C4-C5-C6-C7 122°; C6-C7-N8-H26 148°; C10-C11-C12-C13 58°; C2 on C3 axial; C6 on C5 equatorial; C12 on C11 equatorial	0.000
2	C1-C2-C3-C4 -65°; C4-C5-C6-C7 -10°; C6-C7-N8-H26 148°; C10-C11-C12-C13 146°; C2 on C3 equatorial; C6 on C5 axial; C12 on C11 axial	0.124
3	C1-C2-C3-C4 -172°; C4-C5-C6-C7 -12°; C6-C7-N8-H26 -148°; C10-C11-C12-C13 63°; C2 on C3 equatorial; C6 on C5 axial; C12 on C11 axial	0.129
4	C1-C2-C3-C4 -52°; C4-C5-C6-C7 -2°; C6-C7-N8-H26 17°; C10-C11-C12-C13 -176°; C2 on C3 axial; C6 on C5 equatorial; C12 on C11 equatorial	0.138
5	C1-C2-C3-C4 -67°; C4-C5-C6-C7 150°; C6-C7-N8-H26 17°; C10-C11-C12-C13 67°; C2 on C3 equatorial; C6 on C5 axial; C12 on C11 axial	0.164